Computed bond lengths and angles (isolated molecules, atoms numbered as in the SMILES, hydrogens last)

**COC(=O)[C@H]1[C@H]2NCSC[C@H]2C[C@H]1C(=O)Cc1cccnc1O**

bond	length (Å)
C1-O2	1.431
O2-C3	1.339
C3=O4	1.207
C3-C5	1.506
C5-C6	1.525
C6-N7	1.455
N7-C8	1.446
C8-S9	1.805
S9-C10	1.807
C10-C11	1.523
C11-C12	1.538
C12-C13	1.551
C13-C14	1.520
C14=O15	1.212
C14-C16	1.519
C16-C17	1.511
C17:C18	1.386
C18:C19	1.393
C19:C20	1.384
C20:N21	1.338
N21:C22	1.320
C22-O23	1.356
C13-C5	1.543
C22:C17	1.400
C11-C6	1.532
C1-H24	1.087
C1-H25	1.087
C1-H26	1.084
C5-H27	1.094
C6-H28	1.099
N7-H29	1.014
C8-H30	1.098
C8-H31	1.088
C10-H32	1.092
C10-H33	1.090
C11-H34	1.095
C12-H35	1.087
C12-H36	1.089
C13-H37	1.093
C16-H38	1.090
C16-H39	1.087
C18-H40	1.082
C19-H41	1.080
C20-H42	1.082
O23-H43	0.964

angle	value (degrees)
C1-O2-C3	114.2
O2-C3-O4	123.8
O2-C3-C5	110.8
O4-C3-C5	125.2
C3-C5-C6	115.3
C3-C5-C13	117.0
C6-C5-C13	103.2
C5-C6-N7	108.8
C5-C6-C11	100.6
N7-C6-C11	110.3
C6-N7-C8	113.5
N7-C8-S9	110.9
C8-S9-C10	95.3
S9-C10-C11	113.0

**COC(=O)[C@H]1[C@H]2NCSC[C@@H]2C[C@H]1C(=O)Cc1cccnc1O**

bond	length (Å)
C1-O2	1.436
O2-C3	1.339
C3=O4	1.206
C3-C5	1.515
C5-C6	1.525
C6-N7	1.449
N7-C8	1.445
C8-S9	1.831
S9-C10	1.815
C10-C11	1.516
C11-C12	1.532
C12-C13	1.549
C13-C14	1.518
C14=O15	1.210
C14-C16	1.522
C16-C17	1.498
C17:C18	1.386
C18:C19	1.394
C19:C20	1.382
C20:N21	1.340
N21:C22	1.321
C22-O23	1.353
C13-C5	1.566
C22:C17	1.402
C11-C6	1.531
C1-H24	1.087
C1-H25	1.084
C1-H26	1.086
C5-H27	1.089
C6-H28	1.099
N7-H29	1.014
C8-H30	1.087
C8-H31	1.091
C10-H32	1.089
C10-H33	1.094
C11-H34	1.091
C12-H35	1.091
C12-H36	1.088
C13-H37	1.091
C16-H38	1.096
C16-H39	1.087
C18-H40	1.080
C19-H41	1.079
C20-H42	1.082
O23-H43	0.964

angle	value (degrees)
C1-O2-C3	114.9
O2-C3-O4	123.5
O2-C3-C5	110.1
O4-C3-C5	126.4
C3-C5-C6	112.9
C3-C5-C13	112.3
C6-C5-C13	101.4
C5-C6-N7	116.0
C5-C6-C11	103.9
N7-C6-C11	116.2
C6-N7-C8	110.3
N7-C8-S9	115.7
C8-S9-C10	97.7
S9-C10-C11	110.5

**CC(C)[C@H]1CC[C@H](NO)[C@]1(C(=O)O)[C@@H](Nc1cscc1O)C(=O)O**

bond	length (Å)
C1-C2	1.528
C2-C3	1.527
C2-C4	1.537
C4-C5	1.525
C5-C6	1.520
C6-C7	1.530
C7-N8	1.471
N8-O9	1.441
C7-C10	1.571
C10-C11	1.522
C11=O12	1.205
C11-O13	1.346
C10-C14	1.547
C14-N15	1.451
N15-C16	1.400
C16:C17	1.368
C17:S18	1.715
S18:C19	1.714
C19:C20	1.362
C20-O21	1.366
C14-C22	1.532
C22=O23	1.203
C22-O24	1.333
C10-C4	1.569
C20:C16	1.428
C1-H25	1.090
C1-H26	1.092
C1-H27	1.090
C2-H28	1.093
C3-H29	1.091
C3-H30	1.087
C3-H31	1.090
C4-H32	1.093
C5-H33	1.090
C5-H34	1.091
C6-H35	1.086
C6-H36	1.094
C7-H37	1.089
N8-H38	1.015
O9-H39	0.959
O13-H40	0.966
C14-H41	1.091
N15-H42	1.013
C17-H43	1.077
C19-H44	1.077
O21-H45	0.959
O24-H46	0.974

angle	value (degrees)
C1-C2-C3	109.2
C1-C2-C4	109.1
C3-C2-C4	114.1
C2-C4-C5	117.0
C2-C4-C10	118.8
C5-C4-C10	103.5
C4-C5-C6	101.8
C5-C6-C7	103.9
C6-C7-N8	111.1
C6-C7-C10	106.0
N8-C7-C10	111.4
C7-N8-O9	106.8
C7-C10-C11	113.3
C7-C10-C14	115.1

**CC(C)[C@H]1CC[C@H](NO)[C@@]1(C(=O)O)[C@H](Nc1cscc1O)C(=O)O**

bond	length (Å)
C1-C2	1.528
C2-C3	1.529
C2-C4	1.542
C4-C5	1.554
C5-C6	1.544
C6-C7	1.522
C7-N8	1.465
N8-O9	1.433
C7-C10	1.543
C10-C11	1.558
C11=O12	1.205
C11-O13	1.329
C10-C14	1.551
C14-N15	1.453
N15-C16	1.406
C16:C17	1.366
C17:S18	1.716
S18:C19	1.716
C19:C20	1.361
C20-O21	1.362
C14-C22	1.530
C22=O23	1.206
C22-O24	1.327
C10-C4	1.552
C20:C16	1.427
C1-H25	1.091
C1-H26	1.088
C1-H27	1.090
C2-H28	1.092
C3-H29	1.089
C3-H30	1.091
C3-H31	1.090
C4-H32	1.089
C5-H33	1.088
C5-H34	1.088
C6-H35	1.091
C6-H36	1.086
C7-H37	1.089
N8-H38	1.018
O9-H39	0.960
O13-H40	0.994
C14-H41	1.098
N15-H42	1.014
C17-H43	1.077
C19-H44	1.077
O21-H45	0.959
O24-H46	0.976

angle	value (degrees)
C1-C2-C3	109.3
C1-C2-C4	117.0
C3-C2-C4	108.3
C2-C4-C5	113.7
C2-C4-C10	118.9
C5-C4-C10	102.4
C4-C5-C6	107.4
C5-C6-C7	104.0
C6-C7-N8	114.5
C6-C7-C10	102.2
N8-C7-C10	112.5
C7-N8-O9	108.0
C7-C10-C11	111.7
C7-C10-C14	115.7

**CC(C)[C@H]1CC[C@H](NO)[C@@]1(C(=O)O)[C@@H](Nc1cscc1O)C(=O)O**

bond	length (Å)
C1-C2	1.527
C2-C3	1.529
C2-C4	1.538
C4-C5	1.532
C5-C6	1.518
C6-C7	1.524
C7-N8	1.457
N8-O9	1.433
C7-C10	1.576
C10-C11	1.540
C11=O12	1.199
C11-O13	1.345
C10-C14	1.552
C14-N15	1.439
N15-C16	1.389
C16:C17	1.368
C17:S18	1.719
S18:C19	1.716
C19:C20	1.360
C20-O21	1.362
C14-C22	1.529
C22=O23	1.208
C22-O24	1.340
C10-C4	1.567
C20:C16	1.430
C1-H25	1.085
C1-H26	1.091
C1-H27	1.091
C2-H28	1.094
C3-H29	1.089
C3-H30	1.092
C3-H31	1.090
C4-H32	1.093
C5-H33	1.087
C5-H34	1.096
C6-H35	1.090
C6-H36	1.090
C7-H37	1.096
N8-H38	1.014
O9-H39	0.962
O13-H40	0.977
C14-H41	1.090
N15-H42	1.011
C17-H43	1.076
C19-H44	1.077
O21-H45	0.959
O24-H46	0.968

angle	value (degrees)
C1-C2-C3	108.4
C1-C2-C4	112.3
C3-C2-C4	110.5
C2-C4-C5	115.6
C2-C4-C10	118.8
C5-C4-C10	103.7
C4-C5-C6	102.5
C5-C6-C7	102.2
C6-C7-N8	117.9
C6-C7-C10	105.8
N8-C7-C10	114.2
C7-N8-O9	108.8
C7-C10-C11	111.6
C7-C10-C14	108.6

**C[C@H]1CC[C@@H]2[C@H](CCN[C@@H]3OCC[C@@](C)(F)C[C@]32C#N)C1**

bond	length (Å)
C1-C2	1.520
C2-C3	1.532
C3-C4	1.535
C4-C5	1.533
C5-C6	1.555
C6-C7	1.525
C7-C8	1.516
C8-N9	1.464
N9-C10	1.425
C10-O11	1.424
O11-C12	1.416
C12-C13	1.520
C13-C14	1.523
C14-C15	1.515
C14-F16	1.415
C14-C17	1.536
C17-C18	1.550
C18-C19	1.473
C19#N20	1.157
C6-C21	1.543
C21-C2	1.520
C18-C5	1.569
C18-C10	1.567
C1-H22	1.092
C1-H23	1.090
C1-H24	1.091
C2-H25	1.095
C3-H26	1.092
C3-H27	1.093
C4-H28	1.094
C4-H29	1.086
C5-H30	1.094
C6-H31	1.093
C7-H32	1.094
C7-H33	1.093
C8-H34	1.089
C8-H35	1.094
N9-H36	1.009
C10-H37	1.092
C12-H38	1.094
C12-H39	1.088
C13-H40	1.093
C13-H41	1.091
C15-H42	1.089
C15-H43	1.089
C15-H44	1.088
C17-H45	1.089
C17-H46	1.091
C21-H47	1.094
C21-H48	1.092

angle	value (degrees)
C1-C2-C3	111.5
C1-C2-C21	112.5
C3-C2-C21	107.9
C2-C3-C4	112.5
C3-C4-C5	110.4
C4-C5-C6	107.4
C4-C5-C18	114.0
C6-C5-C18	113.2
C5-C6-C7	114.5
C5-C6-C21	111.1
C7-C6-C21	109.1
C6-C7-C8	114.6
C7-C8-N9	110.2
C8-N9-C10	116.5